**Geometry, calculated (gas phase, Å, at the energy minimum)**

C1CC[C@H]2NCCC[C@H]2COC1, C10H19NO:

Rotational constants (GHz): 1.714, 0.697, 0.583

31
C1CC[C@H]2NCCC[C@H]2COC1
C -2.126 0.266 2.167
C -1.344 -1.012 1.869
C -1.192 -1.346 0.376
C 0.173 -1.019 -0.226
N 0.132 -1.316 -1.655
C 1.431 -1.159 -2.299
C 2.075 0.204 -2.065
C 2.121 0.512 -0.570
C 0.745 0.374 0.095
C -0.138 1.549 -0.311
O -1.444 1.537 0.227
C -1.513 1.551 1.644
H -3.126 0.175 1.736
H -2.256 0.370 3.247
H -0.360 -0.963 2.344
H -1.867 -1.833 2.360
H -1.341 -2.414 0.218
H -1.968 -0.833 -0.192
H 0.891 -1.731 0.202
H -0.554 -0.720 -2.105
H 2.086 -1.937 -1.897
H 1.316 -1.357 -3.364
H 3.084 0.219 -2.482
H 1.504 0.970 -2.596
H 2.808 -0.192 -0.091
H 2.524 1.512 -0.395
H 0.901 0.428 1.175
H -0.280 1.572 -1.391
H 0.375 2.479 -0.031
H -2.137 2.399 1.935
H -0.521 1.713 2.076

C=C[C@H](C[C@@H](C=C)c1ccc(OC)cc1)B(O)O, C14H19BO3:

Rotational constants (GHz): 0.799, 0.173, 0.162

37
C=C[C@H](C[C@@H](C=C)c1ccc(OC)cc1)B(O)O
C -3.123 1.768 2.398
C -2.749 1.413 1.167
C -2.703 0.008 0.647
C -1.423 -0.268 -0.148
C -0.144 -0.144 0.696
C -0.117 -1.181 1.782
C -0.186 -0.908 3.085
C 1.087 -0.230 -0.177
C 1.972 0.835 -0.266
C 3.106 0.785 -1.078
C 3.364 -0.362 -1.819
O 4.434 -0.524 -2.644
C 5.329 0.566 -2.744
C 2.489 -1.447 -1.738
C 1.369 -1.376 -0.930
B -4.019 -0.333 -0.171
O -5.205 0.298 0.062
O -3.982 -1.315 -1.113
H -3.171 2.806 2.695
H -3.373 1.023 3.143
H -2.490 2.194 0.456
H -2.723 -0.668 1.513
H -1.478 -1.265 -0.587
H -1.353 0.433 -0.985
H -0.145 0.839 1.176
H -0.046 -2.215 1.458
H -0.164 -1.693 3.827
H -0.261 0.112 3.438
H 1.780 1.733 0.309
H 3.766 1.638 -1.118
H 4.825 1.457 -3.123
H 6.098 0.260 -3.445
H 5.785 0.792 -1.779
H 2.706 -2.331 -2.319
H 0.702 -2.228 -0.887
H -5.111 0.982 0.731
H -4.844 -1.454 -1.511

NS(=O)(=O)/C=C/c1nnon1, C3H4N4O3S:

Rotational constants (GHz): 3.178, 0.419, 0.400

15
NS(=O)(=O)/C=C/c1nnon1
N 1.355 -0.790 -2.437
S -0.114 -0.176 -2.064
O -0.279 1.007 -2.842
O -1.069 -1.234 -2.070
C 0.108 0.334 -0.404
C -0.640 -0.190 0.566
C -0.519 0.242 1.945
N 0.360 1.219 2.383
N 0.203 1.340 3.618
O -0.788 0.438 4.018
N -1.220 -0.238 2.931
H 1.779 -0.308 -3.215
H 1.345 -1.795 -2.534
H 0.843 1.111 -0.245
H -1.366 -0.961 0.348

NS(=O)(=O)/C=C\c1nnon1, C3H4N4O3S:

Rotational constants (GHz): 2.525, 0.640, 0.578

15
NS(=O)(=O)/C=C\c1nnon1
N -1.579 0.020 1.547
S -1.061 1.285 0.678
O 0.220 1.637 1.185
O -2.141 2.209 0.611
C -0.826 0.743 -0.994
C 0.182 -0.000 -1.457
C 1.222 -0.645 -0.667
N 1.083 -1.115 0.628
N 2.165 -1.655 0.954
O 3.037 -1.552 -0.123
N 2.405 -0.921 -1.137
H -2.518 -0.278 1.335
H -0.889 -0.714 1.637
H -1.562 1.151 -1.673
H 0.261 -0.163 -2.523

COc1cc2c(cc1C(C)C)NCCC2, C13H19NO:

Rotational constants (GHz): 0.942, 0.417, 0.306

34
COc1cc2c(cc1C(C)C)NCCC2
C 3.575 -0.256 0.901
O 2.726 0.042 -0.185
C 1.379 -0.068 0.038
C 0.824 -0.437 1.252
C -0.562 -0.536 1.420
C -1.391 -0.250 0.340
C -0.817 0.122 -0.883
C 0.551 0.220 -1.063
C 1.176 0.662 -2.367
C 0.271 0.459 -3.575
C 1.609 2.127 -2.270
N -2.790 -0.272 0.468
C -3.323 -1.053 1.571
C -2.621 -0.631 2.849
C -1.135 -0.959 2.750
H 3.445 -1.288 1.235
H 4.588 -0.119 0.537
H 3.396 0.418 1.742
H 1.455 -0.660 2.101
H -1.480 0.344 -1.710
H 2.075 0.060 -2.508
H 0.820 0.687 -4.488
H -0.593 1.123 -3.541
H -0.089 -0.567 -3.639
H 2.112 2.441 -3.186
H 2.288 2.279 -1.434
H 0.736 2.766 -2.125
H -3.249 -0.456 -0.409
H -4.394 -0.865 1.636
H -3.177 -2.132 1.421
H -3.066 -1.134 3.707
H -2.759 0.444 2.980
H -0.583 -0.474 3.558
H -0.994 -2.035 2.879

NN1CCC(C(F)(F)F)CC1, C6H11F3N2:

Rotational constants (GHz): 2.552, 0.609, 0.553

22
NN1CCC(C(F)(F)F)CC1
N 2.489 0.792 -1.486
N 1.436 0.641 -0.538
C 1.388 -0.759 -0.146
C 0.343 -0.973 0.936
C -1.024 -0.513 0.440
C -2.082 -0.683 1.500
F -1.827 0.044 2.596
F -3.291 -0.310 1.057
F -2.187 -1.960 1.893
C -0.946 0.932 -0.041
C 0.155 1.072 -1.080
H 2.159 0.524 -2.415
H 2.724 1.775 -1.524
H 1.157 -1.398 -1.017
H 2.378 -1.033 0.211
H 0.314 -2.026 1.213
H 0.621 -0.397 1.819
H -1.340 -1.152 -0.390
H -1.897 1.249 -0.467
H -0.720 1.583 0.805
H -0.100 0.480 -1.978
H 0.250 2.113 -1.388